Torsional profiles (calculated, gas phase, the rest relaxed at each angle, atoms numbered as in the SMILES, hydrogens last, machine-learned potential, ±0.4 kJ/mol):

C[Si](C)(C)[C@@H](Cl)CCl

C1-Si2-C5-Cl6 angle (degrees),energy (kJ/mol)
0,12.1
30,4.7
60,0.0
90,6.3
120,12.1
150,4.6
180,0.1
210,6.7
240,12.0
270,4.3
300,0.1
330,6.7

CN(C)CP

C1-N2-C4-P5 angle (degrees),energy (kJ/mol)
0,25.6
30,11.6
60,0.0
90,3.7
120,11.5
150,2.8
180,1.4
210,2.8
240,11.5
270,3.7
300,0.0
330,11.6

O=CC(=O)C1CC1

O1-C2-C3-O4 angle (degrees),energy (kJ/mol)
0,21.2
30,22.1
60,24.8
90,23.9
120,13.3
150,3.4
180,0.0
210,3.4
240,13.3
270,23.9
300,24.8
330,22.1

CC/C(=N/C)OC

C2-C3-O6-C7 angle (degrees),energy (kJ/mol)
0,1.2
30,0.1
60,5.8
90,10.2
120,10.9
150,12.2
180,16.2
210,12.2
240,10.9
270,10.2
300,5.8
330,0.1